Geometry (calculated, isolated molecules, Å, at the energy minimum)

C=C[C@H](CN)S/C=C/OC(F)(F)F, C7H10F3NOS:

23
C=C[C@H](CN)S/C=C/OC(F)(F)F
F -3.637 -1.110 -2.438
H 2.951 0.793 -1.125
H 1.181 -0.772 -0.312
C 2.866 0.558 -0.064
C -4.170 -0.070 -1.796
C 1.421 0.139 0.241
O -3.422 0.315 -0.743
S 0.345 1.476 -0.389
C 0.731 -1.196 2.235
C -2.126 0.702 -1.046
H 3.793 -0.704 1.244
H 0.588 -1.297 3.301
F -5.359 -0.412 -1.347
N 3.870 -0.437 0.271
H -1.931 0.967 -2.074
C -1.229 0.783 -0.069
C 1.197 -0.067 1.701
H 1.433 0.781 2.336
H 3.088 1.475 0.485
H 0.480 -2.046 1.613
H 3.731 -1.277 -0.274
F -4.317 0.907 -2.693
H -1.482 0.493 0.943

Rotational constants (GHz): 1.561, 0.240, 0.230

C=C[C@H](CN)S/C=C\OC(F)(F)F, C7H10F3NOS:

23
C=C[C@H](CN)S/C=C\OC(F)(F)F
C -1.493 -0.730 2.319
F -0.935 3.062 -3.989
C 0.322 -2.054 1.213
C 1.597 -2.342 1.475
H 0.470 -0.006 1.785
H -2.415 1.018 1.799
F 1.025 3.348 -3.142
N -2.102 0.548 2.638
H 1.987 -3.341 1.344
H 1.500 -0.526 -0.675
O -0.175 1.534 -2.673
C -0.274 -0.699 1.385
H -0.348 -2.824 0.846
C 0.684 0.077 -1.047
H -2.255 -1.377 1.878
S -0.845 -0.037 -0.219
C 0.879 0.806 -2.141
C 0.162 2.444 -3.606
H 2.280 -1.583 1.836
F 0.730 1.881 -4.676
H -1.176 -1.203 3.248
H 1.812 0.842 -2.681
H -1.431 1.160 3.082

Rotational constants (GHz): 1.359, 0.276, 0.245